# Dissociation curves (calculated, gas phase, molecules kept rigid in the shapes that they have in contact, zero with the same shapes far apart, from a machine-learned potential, ±0.4 kJ/mol)

## c1ccccc1 and c1ccsc1, C···S

| distance (Å) | energy (kJ/mol) |
| --- | --- |
| 3.15 | -7.1 |
| 3.35 | -13.4 |
| 3.55 | -14.9 |
| 3.75 | -14.0 |
| 3.95 | -12.3 |
| 4.25 | -9.6 |
| 4.55 | -7.2 |
| 5.05 | -4.3 |
| 5.55 | -2.6 |
| 6.55 | -1.1 |
| 7.55 | -0.5 |
| 9.55 | -0.2 |

## C and O=c1cccc[nH]1, C···H

| distance (Å) | energy (kJ/mol) |
| --- | --- |
| 2.09 | -2.3 |
| 2.29 | -7.1 |
| 2.49 | -8.2 |
| 2.69 | -7.6 |
| 2.89 | -6.5 |
| 3.19 | -4.7 |
| 3.49 | -3.3 |
| 3.99 | -1.8 |
| 4.49 | -1.0 |
| 5.49 | -0.4 |
| 6.49 | -0.2 |
| 8.49 | 0.0 |

## C[Si](C)(C)CS and COC=O, S···O

| distance (Å) | energy (kJ/mol) |
| --- | --- |
| 3.23 | -12.4 |
| 3.43 | -17.6 |
| 3.63 | -18.8 |
| 3.83 | -18.0 |
| 4.03 | -16.4 |
| 4.33 | -13.4 |
| 4.63 | -10.6 |
| 5.13 | -6.8 |
| 5.63 | -4.4 |
| 6.63 | -1.9 |
| 7.63 | -0.9 |
| 9.63 | -0.3 |

## O=COC[SiH3] and CNC, Si···N

| distance (Å) | energy (kJ/mol) |
| --- | --- |
| 2.71 | -14.2 |
| 2.91 | -20.4 |
| 3.11 | -21.9 |
| 3.31 | -20.8 |
| 3.51 | -18.7 |
| 3.81 | -15.0 |
| 4.11 | -11.6 |
| 4.61 | -7.3 |
| 5.11 | -4.6 |
| 6.11 | -1.9 |
| 7.11 | -0.8 |
| 9.11 | -0.2 |

## O=CC1=C[C@@H]1Cl and Br, O···Br

| distance (Å) | energy (kJ/mol) |
| --- | --- |
| 2.98 | -11.6 |
| 3.18 | -21.3 |
| 3.38 | -23.5 |
| 3.58 | -22.3 |
| 3.78 | -19.6 |
| 4.08 | -15.3 |
| 4.38 | -11.5 |
| 4.88 | -6.9 |
| 5.38 | -4.0 |
| 6.38 | -1.3 |
| 7.38 | -0.3 |
| 9.38 | 0.0 |

## [Cl-] and CP, Cl···P

| distance (Å) | energy (kJ/mol) |
| --- | --- |
| 3.33 | -26.1 |
| 3.53 | -33.2 |
| 3.73 | -35.0 |
| 3.93 | -33.9 |
| 4.13 | -31.3 |
| 4.43 | -26.6 |
| 4.73 | -22.1 |
| 5.23 | -15.8 |
| 5.73 | -11.4 |
| 6.73 | -6.3 |
| 7.73 | -3.7 |
| 9.73 | -1.9 |